Dissociation curves, calculated (gas phase, molecules kept rigid in the shapes that they have in contact, zero with the same shapes far apart, ±0.4 kJ/mol):

c1cc[nH+]cc1 (pyridinium) and COC (dimethyl ether), H···O

distance (Å): energy (kJ/mol)
1.21: -34
1.41: -77
1.61: -87
1.81: -82
2.01: -73
2.31: -58
2.61: -46
3.11: -32
3.61: -23
4.61: -14
5.61: -9
7.61: -5

C=CCCN=O and CC(N)=O (acetamide), N···H

1.75: -17
1.95: -33
2.15: -36
2.35: -34
2.55: -30
2.85: -24
3.15: -18
3.65: -12
4.15: -8
5.15: -4
6.15: -2
8.15: -1

CC(C)/C=C/Br and c1ccoc1 (furan), Br···C

3.89: -11
4.09: -15
4.29: -16
4.49: -16
4.69: -14
4.99: -12
5.29: -9
5.79: -6
6.29: -4
7.29: -2
8.29: -1
10.29: 0

C1C[C@@H]2C[C@@H]2C1 and NC=O (formamide), C···H

1.99: -8
2.19: -15
2.39: -17
2.59: -16
2.79: -14
3.09: -11
3.39: -8
3.89: -4
4.39: -3
5.39: -1
6.39: 0
8.39: 0

O=C[O-] (formate) and N#N (nitrogen), C···N

3.01: -7
3.21: -11
3.41: -12
3.61: -12
3.81: -11
4.11: -9
4.41: -7
4.91: -5
5.41: -3
6.41: -2
7.41: -1
9.41: -1

OCC1=CCC1 and OC=O, H···O

1.57: -13
1.77: -37
1.97: -43
2.17: -40
2.37: -34
2.67: -25
2.97: -18
3.47: -10
3.97: -5
4.97: -2
5.97: -1
7.97: 0